Electron affinities of radicals, computed (gas phase, 298.15 K, from a machine-learned potential, ±0.02 eV)

radical	anion	electron affinity (eV)
CCc1nc(C[O])cs1	CCc1nc(C[O-])cs1	2.151
C=CS(=O)(=O)[CH]CCF	C=CS(=O)(=O)[CH-]CCF	2.432
COC(C)(OC)C([NH])=O	COC(C)(OC)C([NH-])=O	2.942